## Bond lengths and angles (calculated, gas phase, atoms numbered as in the SMILES, hydrogens last)

### CN[C@H]1CCC[C@@H](NC(=O)c2snc3cc([N+](=O)[O-])ccc23)O1

bond	length (Å)
C1-N2	1.462
N2-C3	1.458
C3-C4	1.521
C4-C5	1.524
C5-C6	1.522
C6-C7	1.521
C7-N8	1.456
N8-C9	1.348
C9=O10	1.223
C9-C11	1.488
C11:S12	1.694
S12:N13	1.621
N13:C14	1.342
C14:C15	1.419
C15:C16	1.361
C16-N17	1.472
N17=O18	1.222
N17-O19	1.221
C16:C20	1.423
C20:C21	1.364
C21:C22	1.424
C7-O23	1.414
O23-C3	1.421
C22:C11	1.394
C22:C14	1.431
C1-H24	1.088
C1-H25	1.095
C1-H26	1.088
N2-H27	1.011
C3-H28	1.095
C4-H29	1.092
C4-H30	1.091
C5-H31	1.092
C5-H32	1.089
C6-H33	1.092
C6-H34	1.090
C7-H35	1.087
N8-H36	1.014
C15-H37	1.078
C20-H38	1.078
C21-H39	1.079

angle	value (degrees)
C1-N2-C3	112.4
N2-C3-C4	110.8
N2-C3-O23	109.9
C4-C3-O23	112.2
C3-C4-C5	111.4
C4-C5-C6	108.8
C5-C6-C7	110.7
C6-C7-N8	111.9
C6-C7-O23	112.2
N8-C7-O23	109.3
C7-N8-C9	121.4
N8-C9-O10	123.7
N8-C9-C11	115.3
O10-C9-C11	121.0

### O=[N+]([O-])c1ccc(-c2cc(CCO)no2)cc1

bond	length (Å)
O1=N2	1.222
N2-O3	1.222
N2-C4	1.468
C4:C5	1.386
C5:C6	1.387
C6:C7	1.397
C7-C8	1.459
C8:C9	1.359
C9:C10	1.422
C10-C11	1.495
C11-C12	1.522
C12-O13	1.411
C10:N14	1.310
N14:O15	1.390
C7:C16	1.398
C16:C17	1.385
C17:C4	1.387
O15:C8	1.346
C5-H18	1.078
C6-H19	1.080
C9-H20	1.075
C11-H21	1.092
C11-H22	1.092
C12-H23	1.093
C12-H24	1.088
O13-H25	0.962
C16-H26	1.080
C17-H27	1.078

angle	value (degrees)
O1-N2-O3	125.0
O1-N2-C4	117.5
O3-N2-C4	117.5
N2-C4-C5	118.8
N2-C4-C17	118.8
C5-C4-C17	122.4
C4-C5-C6	118.6
C5-C6-C7	120.3
C6-C7-C8	120.3
C6-C7-C16	119.7
C8-C7-C16	119.9
C7-C8-C9	133.4
C7-C8-O15	116.9
C9-C8-O15	109.7